Calculated bond dissociation enthalpy by substituent (gas phase, 298.15 K, from a machine-learned potential, ±0.5 kcal/mol)

substituent: molecule; product; bond dissociation enthalpy (kcal/mol)
- bromo: O=C(CBr)NCCO; O=[C]CBr + [NH]CCO; 97.7
- mercapto: O=C(CS)NCCO; O=[C]CS + [NH]CCO; 98.3
- hydroperoxy: O=C(COO)NCCO; O=[C]COO + [NH]CCO; 98.5
- dimethylamino: CN(C)CC(=O)NCCO; CN(C)C[C]=O + [NH]CCO; 98.7
- carbamoyl: NC(=O)CC(=O)NCCO; NC(=O)C[C]=O + [NH]CCO; 99.9
- oxiranyl: O=C(CC1CO1)NCCO; O=[C]CC1CO1 + [NH]CCO; 100.2
- methoxycarbonyl: COC(=O)CC(=O)NCCO; COC(=O)C[C]=O + [NH]CCO; 100.5
- phosphonooxy: O=C(COP(=O)(O)O)NCCO; O=[C]COP(=O)(O)O + [NH]CCO; 100.5

- hydroxy: Nc1ccc(O)[nH]1; NC1=CC=C(O)[N]1 + [H]; 67.0
- methoxy: COc1ccc(N)[nH]1; COC1=CC=C(N)[N]1 + [H]; 68.1
- acetamido: CC(=O)Nc1ccc(N)[nH]1; CC(=O)NC1=CC=C(N)[N]1 + [H]; 71.6
- acetoxy: CC(=O)Oc1ccc(N)[nH]1; CC(=O)OC1=CC=C(N)[N]1 + [H]; 73.5
- chloro: Nc1ccc(Cl)[nH]1; NC1=CC=C(Cl)[N]1 + [H]; 74.3
- mercapto: Nc1ccc(S)[nH]1; NC1=CC=C(S)[N]1 + [H]; 74.4
- tert-butyl: CC(C)(C)c1ccc(N)[nH]1; CC(C)(C)C1=CC=C(N)[N]1 + [H]; 76.3
- ethynyl: C#Cc1ccc(N)[nH]1; C#CC1=CC=C(N)[N]1 + [H]; 77.7